Reaction enthalpies from bond strengths (computed, gas phase, 298.15 K, bond dissociation enthalpies in kcal/mol, machine-learned potential, ±0.6 kcal/mol)

CCCC(C(=O)NC[N+](=O)[O-])c1ccccc1 + OO → O=[N+]([O-])CNO + CCCC(C(=O)O)c1ccccc1; broken N-C in CCCC(C(=O)NC[N+](=O)[O-])c1ccccc1 98.0, O-O in OO 50.1; formed N-O in O=[N+]([O-])CNO 63.7, C-O in CCCC(C(=O)O)c1ccccc1 109.3; ΔH 148.1 - 173.0 = -24.9 kcal/mol

C=CC1CCN(C2CC2)CC1 + CCl → C=CC + ClC1CCN(C2CC2)CC1; broken C-C in C=CC1CCN(C2CC2)CC1 100.2, C-Cl in CCl 83.6; formed C-C in C=CC 101.1, C-Cl in ClC1CCN(C2CC2)CC1 86.2; ΔH 183.8 - 187.3 = -3.5 kcal/mol

C=COCc1ccc(Cl)cc1 + OO → C=C(O)OCc1ccc(Cl)cc1 + O; broken C-H in C=COCc1ccc(Cl)cc1 110.0, O-O in OO 50.1; formed C-O in C=C(O)OCc1ccc(Cl)cc1 113.4, H-O in O 118.6; ΔH 160.1 - 232.0 = -71.9 kcal/mol

CC(=O)NCOC(=O)C(O)NC(C)=O + C → CNC(C)=O + CC(=O)NCOC(=O)CO; broken N-C in CC(=O)NCOC(=O)C(O)NC(C)=O 83.4, C-H in C 104.7; formed N-C in CNC(C)=O 94.3, C-H in CC(=O)NCOC(=O)CO 84.5; ΔH 188.1 - 178.8 = 9.3 kcal/mol